# Deprotonation enthalpies, calculated (isolated molecules, 298.15 K, machine-learned potential, ±0.6 kcal/mol)

## CC(C)CC(=O)Nc1cccc(S)c1

ion formed	atom	deprotonation enthalpy (kcal/mol)
CC(C)CC(=O)Nc1cccc([S-])c1	S	336.2
CC(C)CC(=O)[N-]c1cccc(S)c1	N	343.7
CC(C)[CH-]C(=O)Nc1cccc(S)c1	C	362.5

## CC(=O)OCOC(=O)c1cccc(C(=O)O)c1

ion formed	atom	deprotonation enthalpy (kcal/mol)
CC(=O)OCOC(=O)c1cccc(C(=O)[O-])c1	O	334.7
[CH2-]C(=O)OCOC(=O)c1cccc(C(=O)O)c1	C	359.6